**Conformers, computed (gas phase, atoms numbered as in the SMILES, hydrogens last, from a machine-learned potential, ±0.004 eV)**

C=CCC(=O)/C=C\OC:

| conformer | shape | energy above the lowest (eV) |
| --- | --- | --- |
| 1 | C1-C2-C3-C4 -129°; C2-C3-C4-O5 -4°; C3-C4-C6-C7 1°; C6-C7-O8-C9 -180° | 0.000 |
| 2 | C1-C2-C3-C4 -129°; C2-C3-C4-O5 -5°; C3-C4-C6-C7 2°; C6-C7-O8-C9 -175° | 0.001 |
| 3 | C1-C2-C3-C4 -113°; C2-C3-C4-O5 106°; C3-C4-C6-C7 -6°; C6-C7-O8-C9 -174° | 0.010 |
| 4 | C1-C2-C3-C4 -123°; C2-C3-C4-O5 -93°; C3-C4-C6-C7 5°; C6-C7-O8-C9 -178° | 0.013 |

CN(C)N1CC[C@H](N)CC1=O:

| conformer | shape | energy above the lowest (eV) |
| --- | --- | --- |
| 1 | C1-N2-N4-C5 -128°; C6-C7-N8-H23 -176° | 0.000 |
| 2 | C1-N2-N4-C5 -109°; C6-C7-N8-H23 -177° | 0.011 |
| 3 | C1-N2-N4-C5 -109°; C6-C7-N8-H23 -64° | 0.028 |
| 4 | C1-N2-N4-C5 -122°; C6-C7-N8-H23 -70° | 0.040 |

[SiH3]CC(=S)OCc1ccncc1:

| conformer | shape | energy above the lowest (eV) |
| --- | --- | --- |
| 1 | Si1-C2-C3-S4 -91°; C2-C3-O5-C6 -173°; C3-O5-C6-C7 80°; O5-C6-C7-C8 -128° | 0.000 |
| 2 | Si1-C2-C3-S4 89°; C2-C3-O5-C6 176°; C3-O5-C6-C7 -174°; O5-C6-C7-C8 -155° | 0.009 |
| 3 | Si1-C2-C3-S4 -90°; C2-C3-O5-C6 -177°; C3-O5-C6-C7 173°; O5-C6-C7-C8 -61° | 0.014 |
| 4 | Si1-C2-C3-S4 86°; C2-C3-O5-C6 177°; C3-O5-C6-C7 177°; O5-C6-C7-C8 -43° | 0.015 |
| 5 | Si1-C2-C3-S4 -86°; C2-C3-O5-C6 -176°; C3-O5-C6-C7 -177°; O5-C6-C7-C8 -122° | 0.018 |

CCO[C@H]1CN[C@H]2COCC[C@H]2S[C@@H]1S:

| conformer | shape | energy above the lowest (eV) |
| --- | --- | --- |
| 1 | C1-C2-O3-C4 171°; C2-O3-C4-C5 66°; S13-C14-S15-H34 48°; hydrogen bond N6-H···O3 2.30 Å | 0.000 |
| 2 | C1-C2-O3-C4 -81°; C2-O3-C4-C5 149°; S13-C14-S15-H34 49° | 0.055 |
| 3 | C1-C2-O3-C4 -164°; C2-O3-C4-C5 170°; S13-C14-S15-H34 -84° | 0.061 |
| 4 | C1-C2-O3-C4 178°; C2-O3-C4-C5 153°; S13-C14-S15-H34 -86° | 0.062 |
| 5 | C1-C2-O3-C4 -84°; C2-O3-C4-C5 147°; S13-C14-S15-H34 -175° | 0.082 |